**Effects of one substituent (calculated, isolated molecules, 298.15 K, from a machine-learned potential, ±0.03 eV)**

Bond dissociation enthalpy:

substituent	molecule	product	bond dissociation enthalpy (eV)
amino	Nc1ccc2cccc(Cc3ccccc3)c2c1	Nc1ccc2cc[c]c(Cc3ccccc3)c2c1 + [H]	4.875
methyl	Cc1ccc2cccc(Cc3ccccc3)c2c1	Cc1ccc2cc[c]c(Cc3ccccc3)c2c1 + [H]	4.880
hydroxy	Oc1ccc2cccc(Cc3ccccc3)c2c1	Oc1ccc2cc[c]c(Cc3ccccc3)c2c1 + [H]	4.880
mercapto	Sc1ccc2cccc(Cc3ccccc3)c2c1	Sc1ccc2cc[c]c(Cc3ccccc3)c2c1 + [H]	4.881
H	c1ccc(Cc2cccc3ccccc23)cc1	[c]1ccc2ccccc2c1Cc1ccccc1 + [H]	4.882
chloro	Clc1ccc2cccc(Cc3ccccc3)c2c1	Clc1ccc2cc[c]c(Cc3ccccc3)c2c1 + [H]	4.886
fluoro	Fc1ccc2cccc(Cc3ccccc3)c2c1	Fc1ccc2cc[c]c(Cc3ccccc3)c2c1 + [H]	4.886
bromo	Brc1ccc2cccc(Cc3ccccc3)c2c1	Brc1ccc2cc[c]c(Cc3ccccc3)c2c1 + [H]	4.886

substituent	molecule	product	bond dissociation enthalpy (eV)
cyclopropyl	CCC(NC(=O)c1ccccc1)C1CC1	CCC(NC(=O)c1[c]cccc1)C1CC1 + [H]	4.784
amino	CCC(N)NC(=O)c1ccccc1	CCC(N)NC(=O)c1[c]cccc1 + [H]	4.786
tert-butyl	CCC(NC(=O)c1ccccc1)C(C)(C)C	CCC(NC(=O)c1[c]cccc1)C(C)(C)C + [H]	4.789
hydroxymethyl	CCC(CO)NC(=O)c1ccccc1	CCC(CO)NC(=O)c1[c]cccc1 + [H]	4.794
methyl	CCC(C)NC(=O)c1ccccc1	CCC(C)NC(=O)c1[c]cccc1 + [H]	4.794
H	CCCNC(=O)c1ccccc1	CCCNC(=O)c1[c]cccc1 + [H]	4.796
dimethylamino	CCC(NC(=O)c1ccccc1)N(C)C	CCC(NC(=O)c1[c]cccc1)N(C)C + [H]	4.796
methoxy	CCC(NC(=O)c1ccccc1)OC	CCC(NC(=O)c1[c]cccc1)OC + [H]	4.799
phenyl	CCC(NC(=O)c1ccccc1)c1ccccc1	CCC(NC(=O)c1[c]cccc1)c1ccccc1 + [H]	4.801
ethynyl	C#CC(CC)NC(=O)c1ccccc1	C#CC(CC)NC(=O)c1[c]cccc1 + [H]	4.803
trifluoromethyl	CCC(NC(=O)c1ccccc1)C(F)(F)F	CCC(NC(=O)c1[c]cccc1)C(F)(F)F + [H]	4.805
aminomethyl	CCC(CN)NC(=O)c1ccccc1	CCC(CN)NC(=O)c1[c]cccc1 + [H]	4.814
nitro	CCC(NC(=O)c1ccccc1)[N+](=O)[O-]	CCC(NC(=O)c1[c]cccc1)[N+](=O)[O-] + [H]	4.817
formyl	CCC(C=O)NC(=O)c1ccccc1	CCC(C=O)NC(=O)c1[c]cccc1 + [H]	4.822
acetamido	CCC(NC(C)=O)NC(=O)c1ccccc1	CCC(NC(C)=O)NC(=O)c1[c]cccc1 + [H]	4.828
hydroxy	CCC(O)NC(=O)c1ccccc1	CCC(O)NC(=O)c1[c]cccc1 + [H]	4.833
methoxycarbonyl	CCC(NC(=O)c1ccccc1)C(=O)OC	CCC(NC(=O)c1[c]cccc1)C(=O)OC + [H]	4.850
mercapto	CCC(S)NC(=O)c1ccccc1	CCC(S)NC(=O)c1[c]cccc1 + [H]	4.871
methylsulfonyl	CCC(NC(=O)c1ccccc1)S(C)(=O)=O	CCC(NC(=O)c1[c]cccc1)S(C)(=O)=O + [H]	4.873
acetyl	CCC(NC(=O)c1ccccc1)C(C)=O	CCC(NC(=O)c1[c]cccc1)C(C)=O + [H]	4.914

Proton affinity:

substituent	molecule	product	proton affinity (eV)
trifluoromethyl	CSCOCC(F)(F)F	CSC[OH+]CC(F)(F)F	7.898
bromo	CSCOCBr	CSC[OH+]CBr	7.976
trifluoromethoxy	CSCOCOC(F)(F)F	CSC[OH+]COC(F)(F)F	8.005
methylsulfonyl	CSCOCS(C)(=O)=O	CSC[OH+]CS(C)(=O)=O	8.172
mercapto	CSCOCS	CSC[OH+]CS	8.296
ethynyl	C#CCOCSC	C#CC[OH+]CSC	8.311
hydroxy	CSCOCO	CSC[OH+]CO	8.327
methoxy	COCOCSC	COC[OH+]CSC	8.331
formyl	CSCOCC=O	CSC[OH+]CC=O	8.446
methyl	CCOCSC	CC[OH+]CSC	8.482
vinyl	C=CCOCSC	C=CC[OH+]CSC	8.484
ethyl	CCCOCSC	CCC[OH+]CSC	8.571
isopropyl	CSCOCC(C)C	CSC[OH+]CC(C)C	8.588
acetoxy	CSCOCOC(C)=O	CSC[OH+]COC(C)=O	8.593
cyclopropyl	CSCOCC1CC1	CSC[OH+]CC1CC1	8.625
tert-butyl	CSCOCC(C)(C)C	CSC[OH+]CC(C)(C)C	8.628
methoxycarbonyl	COC(=O)COCSC	COC(=O)C[OH+]CSC	8.638
hydroxymethyl	CSCOCCO	CSC[OH+]CCO	8.681
acetyl	CSCOCC(C)=O	CSC[OH+]CC(C)=O	8.691
benzyl	CSCOCCc1ccccc1	CSC[OH+]CCc1ccccc1	8.823